**Conformers (calculated, isolated molecules, atoms numbered as in the SMILES, hydrogens last, from a machine-learned potential, ±0.4 kJ/mol)**

CC(=O)c1cccc(/N=N/[C@@H]2OCC[C@]3(C=O)NCC[C@@H]23)c1

{"conformer": "1", "shape": "C1-C2-C4-C5 178°; C7-C8-N9-N10 174°; N9-N10-C11-O12 -145°; C14-C15-C16-O17 114°; N10 on C11 equatorial; C16 on C15 axial; N18 on C15 equatorial; C20 on C21 equatorial", "relative_energy_kj_per_mol": 0.0}
{"conformer": "2", "shape": "C1-C2-C4-C5 180°; C7-C8-N9-N10 178°; N9-N10-C11-O12 7°; C14-C15-C16-O17 115°; N10 on C11 equatorial; C16 on C15 axial; N18 on C15 equatorial; C20 on C21 equatorial", "relative_energy_kj_per_mol": 5.9}
{"conformer": "3", "shape": "C1-C2-C4-C5 2°; C7-C8-N9-N10 19°; N9-N10-C11-O12 16°; C14-C15-C16-O17 115°; N10 on C11 equatorial; C16 on C15 axial; N18 on C15 equatorial; C20 on C21 equatorial", "relative_energy_kj_per_mol": 8.8}
{"conformer": "4", "shape": "C1-C2-C4-C5 -2°; C7-C8-N9-N10 161°; N9-N10-C11-O12 10°; C14-C15-C16-O17 -126°", "relative_energy_kj_per_mol": 8.9}

CC(=O)c1cccc(/N=N/[C@@H]2OCC[C@]3(C=O)NCC[C@H]23)c1

{"conformer": "1", "shape": "C1-C2-C4-C5 178°; C7-C8-N9-N10 178°; N9-N10-C11-O12 -153°; C14-C15-C16-O17 12°; N10 on C11 equatorial; C16 on C15 axial; N18 on C15 equatorial; C20 on C21 axial", "relative_energy_kj_per_mol": 0.0}
{"conformer": "2", "shape": "C1-C2-C4-C5 -179°; C7-C8-N9-N10 -2°; N9-N10-C11-O12 -152°; C14-C15-C16-O17 103°; N10 on C11 equatorial; C16 on C15 axial; N18 on C15 equatorial; C20 on C21 axial", "relative_energy_kj_per_mol": 2.7}
{"conformer": "3", "shape": "C1-C2-C4-C5 -178°; C7-C8-N9-N10 4°; N9-N10-C11-O12 -148°; C14-C15-C16-O17 102°; N10 on C11 equatorial; C16 on C15 axial; N18 on C15 equatorial; C20 on C21 axial", "relative_energy_kj_per_mol": 2.7}
{"conformer": "4", "shape": "C1-C2-C4-C5 179°; C7-C8-N9-N10 177°; N9-N10-C11-O12 -149°; C14-C15-C16-O17 91°", "relative_energy_kj_per_mol": 6.7}
{"conformer": "5", "shape": "C1-C2-C4-C5 -179°; C7-C8-N9-N10 10°; N9-N10-C11-O12 -126°; C14-C15-C16-O17 -6°", "relative_energy_kj_per_mol": 11.6}

O=C(S)c1cc(S/C=N/O)[nH]n1

{"conformer": "1", "shape": "O1-C2-S3-H13 180°; O1-C2-C4-C5 0°; C5-C6-S7-C8 179°; C6-S7-C8-N9 1°; C8-N9-O10-H16 -179°; hydrogen bond N11-H···N9 2.02 Å", "relative_energy_kj_per_mol": 0.0}
{"conformer": "2", "shape": "O1-C2-S3-H13 -1°; O1-C2-C4-C5 0°; C5-C6-S7-C8 179°; C6-S7-C8-N9 1°; C8-N9-O10-H16 -180°; hydrogen bond N11-H···N9 2.02 Å", "relative_energy_kj_per_mol": 1.7}
{"conformer": "3", "shape": "O1-C2-S3-H13 180°; O1-C2-C4-C5 1°; C5-C6-S7-C8 98°; C6-S7-C8-N9 153°; C8-N9-O10-H16 179°", "relative_energy_kj_per_mol": 7.6}
{"conformer": "4", "shape": "O1-C2-S3-H13 180°; O1-C2-C4-C5 0°; C5-C6-S7-C8 -80°; C6-S7-C8-N9 161°; C8-N9-O10-H16 178°", "relative_energy_kj_per_mol": 8.6}
{"conformer": "5", "shape": "O1-C2-S3-H13 0°; O1-C2-C4-C5 1°; C5-C6-S7-C8 -77°; C6-S7-C8-N9 158°; C8-N9-O10-H16 178°", "relative_energy_kj_per_mol": 9.6}

O=C(Nc1nnc[nH]1)c1c[nH]cn1

{"conformer": "1", "shape": "O1-C2-N3-C4 0°; C2-N3-C4-N5 180°; O1-C2-C9-C10 0°; hydrogen bond N8-H···O1 2.06 Å", "relative_energy_kj_per_mol": 0.0}
{"conformer": "2", "shape": "O1-C2-N3-C4 -179°; C2-N3-C4-N5 179°; O1-C2-C9-C10 0°; hydrogen bond N8-H···N13 1.82 Å", "relative_energy_kj_per_mol": 32.1}
{"conformer": "3", "shape": "O1-C2-N3-C4 0°; C2-N3-C4-N5 -180°; O1-C2-C9-C10 -180°; hydrogen bond N8-H···O1 2.06 Å", "relative_energy_kj_per_mol": 32.6}